## Reaction energies (calculated, isolated molecules, 298.15 K, ±3 kJ/mol)

reaction                                                                         ΔH (kJ/mol)
OCOc1cccc(O)c1 + ClCl → OCOc1ccc(Cl)c(O)c1 + Cl                                  -127.6
OCOc1cccc(S)c1 + ClCl → OCOc1cc(S)ccc1Cl + Cl                                    -114.2
OCc1cccc(OCC(F)(F)F)c1 + O[N+](=O)[O-] → O=[N+]([O-])c1ccc(OCC(F)(F)F)cc1CO + O  -123.2